## Bond dissociation enthalpies of C#CCC(C)Cl (computed, isolated molecules, 298.15 K, ±0.4 kcal/mol)

| bond | radicals formed | bond dissociation enthalpy (kcal/mol) |
| --- | --- | --- |
| C-H | [C]#CCC(C)Cl + hydrogen atom, [H] | 133.5 |
| C-C | [C]#C + [CH2]C(C)Cl | 124.7 |
| C-H | C#CCC([CH2])Cl + hydrogen atom, [H] | 102.1 |
| C-H | C#CC[C](C)Cl + hydrogen atom, [H] | 97.4 |
| C-C | C#CC[CH]Cl + methyl radical, [CH3] | 90.1 |
| C-H | C#C[CH]C(C)Cl + hydrogen atom, [H] | 90.0 |
| C-Cl | C#CC[CH]C + chlorine atom, [Cl] | 85.7 |
| C-C | C#C[CH2] + C[CH]Cl | 77.0 |